# Computed reaction thermochemistry (isolated molecules, 298.15 K, from a machine-learned potential, ±3 kJ/mol)

reaction,type,reaction enthalpy (kJ/mol),Gibbs energy of reaction (kJ/mol)
c1nnc2c(n1)CC2 + chlorine (ClCl) → ClC1Cc2ncnnc21 + hydrogen chloride (Cl),chlorination of a saturated carbon,-111,-109